**Electron affinities of radicals, calculated (isolated molecules, 298.15 K, ±0.6 kcal/mol)**

radical: anion; electron affinity (kcal/mol)
- CS[CH]C(=O)NCCc1ccccc1: CS[CH-]C(=O)NCCc1ccccc1; 44.8
- CSCC(=O)[N]CCc1ccccc1: CSCC(=O)[N-]CCc1ccccc1; 69.9